**Calculated tautomers (isolated molecules, 298.15 K, machine-learned potential, ±0.5 kcal/mol)**

tautomer A: tautomer B; ΔH (A to B) (kcal/mol); ΔG (A to B) (kcal/mol)
- CC(C)C1CC(Oc2cnnc(S)n2)CO1: CC(C)C1CC(Oc2cnnc(=S)[nH]2)CO1; 16.1; 17.1
- CC(C)C1CC(Oc2cnnc(S)n2)CO1: CC(C)C1CC(Oc2cn[nH]c(=S)n2)CO1; -2.5; -2.3
- C#CCS(=O)(=O)NCC(N)=O: C#CCS(=O)(=O)NCC(=N)O; 12.9; 12.9
- C#CCS(=O)(=O)NCC(N)=O: C#CCS(=O)(=O)NC=C(N)O; 20.6; 20.8
- CC(C)c1cccc(C#N)n1: CC(C)=C1C=CC=C(C#N)N1; 22.3; 21.0